Conformers (computed, isolated molecules, atoms numbered as in the SMILES, hydrogens last, from a machine-learned potential, ±0.1 kcal/mol)

c1ccc(Cc2cc([C@@H]3CO3)n[nH]2)cc1:

conformer,shape,relative energy (kcal/mol)
1,C3-C4-C5-C6 100°; C4-C5-C6-C7 155°; C7-C8-C9-C10 42°,0.00
2,C3-C4-C5-C6 71°; C4-C5-C6-C7 -150°; C7-C8-C9-C10 42°,0.05
3,C3-C4-C5-C6 -102°; C4-C5-C6-C7 -167°; C7-C8-C9-C10 39°,0.08
4,C3-C4-C5-C6 -111°; C4-C5-C6-C7 14°; C7-C8-C9-C10 38°,0.95

CC(=O)c1cccc(OCC(C)C)c1:

conformer,shape,relative energy (kcal/mol)
1,C1-C2-C4-C5 0°; C7-C8-O9-C10 180°; C8-O9-C10-C11 -179°; O9-C10-C11-C12 61°,0.00
2,C1-C2-C4-C5 2°; C7-C8-O9-C10 180°; C8-O9-C10-C11 -80°; O9-C10-C11-C12 178°,0.73
3,C1-C2-C4-C5 -180°; C7-C8-O9-C10 0°; C8-O9-C10-C11 179°; O9-C10-C11-C12 -62°,0.80
4,C1-C2-C4-C5 -179°; C7-C8-O9-C10 -179°; C8-O9-C10-C11 179°; O9-C10-C11-C12 -62°,0.93
5,C1-C2-C4-C5 0°; C7-C8-O9-C10 1°; C8-O9-C10-C11 179°; O9-C10-C11-C12 -62°,0.94

O=C(O)C(=O)CC[C@@H]1C[C@@H](C(F)(F)F)[C@H]2CNC[C@@H]12:

conformer,shape,relative energy (kcal/mol)
1,O1-C2-O3-H20 180°; O1-C2-C4-O5 -179°; C2-C4-C6-C7 77°; C4-C6-C7-C8 -170°; C6-C7-C8-C9 -172°; hydrogen bond O3-H···O5 2.01 Å,0.00
2,O1-C2-O3-H20 -180°; O1-C2-C4-O5 -180°; C2-C4-C6-C7 -178°; C4-C6-C7-C8 -177°; C6-C7-C8-C9 -172°; hydrogen bond O3-H···O5 2.02 Å,0.04
3,O1-C2-O3-H20 -179°; O1-C2-C4-O5 177°; C2-C4-C6-C7 -68°; C4-C6-C7-C8 -52°; C6-C7-C8-C9 -61°; hydrogen bond O3-H···O5 2.01 Å,0.42
4,O1-C2-O3-H20 180°; O1-C2-C4-O5 -179°; C2-C4-C6-C7 77°; C4-C6-C7-C8 -173°; C6-C7-C8-C9 -69°; hydrogen bond O3-H···O5 2.01 Å,0.57
5,O1-C2-O3-H20 180°; O1-C2-C4-O5 -179°; C2-C4-C6-C7 -179°; C4-C6-C7-C8 177°; C6-C7-C8-C9 56°; hydrogen bond O3-H···O5 2.02 Å,1.25

O=C(O)C(=O)CC[C@@H]1C[C@H](C(F)(F)F)[C@@H]2CNC[C@@H]12:

conformer,shape,relative energy (kcal/mol)
1,O1-C2-O3-H20 -179°; O1-C2-C4-O5 179°; C2-C4-C6-C7 -75°; C4-C6-C7-C8 -60°; C6-C7-C8-C9 -60°; hydrogen bond O3-H···O5 2.01 Å,0.00
2,O1-C2-O3-H20 180°; O1-C2-C4-O5 -179°; C2-C4-C6-C7 166°; C4-C6-C7-C8 -87°; C6-C7-C8-C9 176°; hydrogen bond O3-H···O5 2.02 Å,0.38
3,O1-C2-O3-H20 -179°; O1-C2-C4-O5 179°; C2-C4-C6-C7 -168°; C4-C6-C7-C8 85°; C6-C7-C8-C9 69°; hydrogen bond O3-H···O5 2.01 Å,0.63
4,O1-C2-O3-H20 -180°; O1-C2-C4-O5 179°; C2-C4-C6-C7 -77°; C4-C6-C7-C8 -178°; C6-C7-C8-C9 -62°; hydrogen bond O3-H···O5 2.01 Å,0.68
5,O1-C2-O3-H20 179°; O1-C2-C4-O5 -179°; C2-C4-C6-C7 77°; C4-C6-C7-C8 -169°; C6-C7-C8-C9 72°; hydrogen bond O3-H···O5 2.01 Å,1.17

O=[N+]([O-])[C@@H](Cc1cnsc1)C1CCC1:

conformer,shape,relative energy (kcal/mol)
1,O1-N2-C4-C5 134°; N2-C4-C5-C6 -61°; C4-C5-C6-C7 -89°; N2-C4-C11-C12 168°,0.00
2,O1-N2-C4-C5 63°; N2-C4-C5-C6 63°; C4-C5-C6-C7 96°; N2-C4-C11-C12 69°,0.55
3,O1-N2-C4-C5 134°; N2-C4-C5-C6 -60°; C4-C5-C6-C7 91°; N2-C4-C11-C12 169°,0.65
4,O1-N2-C4-C5 -51°; N2-C4-C5-C6 -61°; C4-C5-C6-C7 -87°; N2-C4-C11-C12 161°,0.73
5,O1-N2-C4-C5 124°; N2-C4-C5-C6 -178°; C4-C5-C6-C7 -106°; N2-C4-C11-C12 159°,1.13

CCOCOC[C@@H](c1nnon1)c1ccccc1[Si](C)(C)C:

conformer,shape,relative energy (kcal/mol)
1,C1-C2-O3-C4 180°; C2-O3-C4-O5 69°; O3-C4-O5-C6 80°; C4-O5-C6-C7 -72°; O5-C6-C7-C8 82°,0.00
2,C1-C2-O3-C4 175°; C2-O3-C4-O5 70°; O3-C4-O5-C6 81°; C4-O5-C6-C7 -69°; O5-C6-C7-C8 180°,2.08
3,C1-C2-O3-C4 171°; C2-O3-C4-O5 -70°; O3-C4-O5-C6 -67°; C4-O5-C6-C7 155°; O5-C6-C7-C8 -54°,2.73
4,C1-C2-O3-C4 -82°; C2-O3-C4-O5 -69°; O3-C4-O5-C6 -67°; C4-O5-C6-C7 169°; O5-C6-C7-C8 -61°,3.79
5,C1-C2-O3-C4 -178°; C2-O3-C4-O5 -68°; O3-C4-O5-C6 -53°; C4-O5-C6-C7 -52°; O5-C6-C7-C8 -173°,3.95